# Reaction energies (computed, gas phase, 298.15 K, ±0.8 kcal/mol)

reaction                                                                                  type                                                reaction enthalpy (kcal/mol)  Gibbs energy of reaction (kcal/mol)
COC(=O)C1CCCC(OC)N1 + ClCl -> COC(=O)C1CCCC(Cl)(OC)N1 + Cl                                chlorination of a saturated carbon                  -36.8                         -35.8
COC(=O)C1CCCC(OC)N1 + ClCl -> COC(=O)C1CC(Cl)CC(OC)N1 + Cl                                chlorination of a saturated carbon                  -31.3                         -31.0
COC(=O)C1CCCC(OC)N1 + C -> COC1CCCC(C)N1 + COC=O                                          exchange of groups with methane                     7.3                           5.3
COC(=O)C1CCCC(OC)N1 + O -> CO + COC1CCCC(C(=O)O)N1                                        hydrolysis of the C(=O)-O bond                      4.4                           3.2
FC(F)(F)OCC(Br)OC(F)(F)F + Cl -> FC(F)(F)OCC(Cl)OC(F)(F)F + Br                            exchange of bromine for chlorine                    1.2                           1.2
FC(F)(F)OCC(Br)OC(F)(F)F + C -> CCOC(F)(F)F + FC(F)(F)OCBr                                exchange of groups with methane                     3.2                           0.0
FC(F)(F)OCC(Br)OC(F)(F)F + ClCl -> FC(F)(F)OCC(Cl)(Br)OC(F)(F)F + Cl                      chlorination of a saturated carbon                  -21.0                         -20.0
FC(F)(F)OCC(Br)OC(F)(F)F -> FC(F)(F)OC=COC(F)(F)F + Br                                    loss of hydrogen bromide                            17.5                          6.5
FC(F)(F)OCC(Br)OC(F)(F)F + C -> CC(Br)OC(F)(F)F + COC(F)(F)F                              exchange of groups with methane                     1.0                           -2.0
FC(F)(F)OCC(Br)OC(F)(F)F + ClCl -> FC(F)(F)OC(Cl)C(Br)OC(F)(F)F + Cl                      chlorination of a saturated carbon                  -25.3                         -24.4
FC(F)(F)OCC(Br)OC(F)(F)F + N -> NC(COC(F)(F)F)OC(F)(F)F + Br                              exchange of bromine for amino                       -5.7                          -5.1
CC(=O)c1nc2ccc(F)cc2[nH]1 + C#N -> CC(O)(C#N)c1nc2ccc(F)cc2[nH]1                          addition of hydrogen cyanide to the carbonyl group  -6.0                          5.8
CC(=O)c1nc2ccc(F)cc2[nH]1 + ClCl -> O=C(CCl)c1nc2ccc(F)cc2[nH]1 + Cl                      chlorination of a saturated carbon                  -23.5                         -22.6
CC(=O)c1nc2ccc(F)cc2[nH]1 + O[N+](=O)[O-] -> CC(=O)c1nc2c([N+](=O)[O-])cc(F)cc2[nH]1 + O  nitration of the aromatic ring with nitric acid     -23.9                         -22.5
CC(=O)c1nc2ccc(F)cc2[nH]1 + [H][H] -> CC(O)c1nc2ccc(F)cc2[nH]1                            hydrogenation of the C=O bond                       -11.9                         -2.9
CC(=O)c1nc2ccc(F)cc2[nH]1 + CN -> CN=C(C)c1nc2ccc(F)cc2[nH]1 + O                          imine formation with methylamine                    -3.4                          -2.1
CC(=O)c1nc2ccc(F)cc2[nH]1 + O -> CC(O)(O)c1nc2ccc(F)cc2[nH]1                              hydration of the carbonyl group                     -2.6                          9.5
CC(=O)c1nc2ccc(F)cc2[nH]1 + ClCl -> CC(=O)c1nc2c(Cl)cc(F)cc2[nH]1 + Cl                    chlorination of the aromatic ring                   -27.4                         -26.9
CC(=O)c1nc2ccc(F)cc2[nH]1 + CO -> COC(C)(O)c1nc2ccc(F)cc2[nH]1                            addition of methanol to the carbonyl group          -7.3                          6.3
CC(=O)c1nnnn1C + CN -> CN=C(C)c1nnnn1C + O                                                imine formation with methylamine                    -3.2                          -1.9
CC(=O)c1nnnn1C + C -> CC + Cn1nnnc1C=O                                                    exchange of groups with methane                     11.6                          11.1
CC(=O)c1nnnn1C + ClCl -> CC(=O)c1nnnn1CCl + Cl                                            chlorination of a saturated carbon                  -24.5                         -23.8
CC(=O)c1nnnn1C + CO -> COC(C)(O)c1nnnn1C                                                  addition of methanol to the carbonyl group          -8.7                          4.9
CC(=O)c1nnnn1C + [H][H] -> CC(O)c1nnnn1C                                                  hydrogenation of the C=O bond                       -13.7                         -5.0
CC(=O)c1nnnn1C + ClCl -> Cn1nnnc1C(=O)CCl + Cl                                            chlorination of a saturated carbon                  -23.0                         -22.4
CC(=O)c1nnnn1C + NO -> CC(=NO)c1nnnn1C + O                                                oxime formation                                     -12.0                         -10.1
COC(=O)COc1cccc(C(=O)O)c1 + ClCl -> COC(=O)C(Cl)Oc1cccc(C(=O)O)c1 + Cl                    chlorination of a saturated carbon                  -27.2                         -26.9
COC(=O)COc1cccc(C(=O)O)c1 + C -> COC(C)=O + COc1cccc(C(=O)O)c1                            exchange of groups with methane                     0.4                           -2.9
COC(=O)COc1cccc(C(=O)O)c1 + O -> CO + O=C(O)COc1cccc(C(=O)O)c1                            hydrolysis of the C(=O)-O bond                      4.9                           3.5
COC(=O)COc1cccc(C(=O)O)c1 + O[N+](=O)[O-] -> COC(=O)COc1ccc([N+](=O)[O-])c(C(=O)O)c1 + O  nitration of the aromatic ring with nitric acid     -23.4                         -21.7
COC(=O)COc1cccc(C(=O)O)c1 + CN -> CNC(=O)c1cccc(OCC(=O)OC)c1 + O                          condensation of the acid with methylamine           -6.4                          -5.7
COC(=O)COc1cccc(C(=O)O)c1 + ClCl -> O=C(COc1cccc(C(=O)O)c1)OCCl + Cl                      chlorination of a saturated carbon                  -27.4                         -26.2
COC(=O)COc1cccc(C(=O)O)c1 + ClCl -> COC(=O)COc1ccc(Cl)c(C(=O)O)c1 + Cl                    chlorination of the aromatic ring                   -23.4                         -22.6
COC(=O)COc1cccc(C(=O)O)c1 + ClCl -> COC(=O)COc1cc(Cl)cc(C(=O)O)c1 + Cl                    chlorination of the aromatic ring                   -28.6                         -27.9
C=CCC=CCC1CC1 + C -> C=CC + CC=CCC1CC1                                                    exchange of groups with methane                     2.1                           0.0
C=CCC=CCC1CC1 + ClCl -> C=CCC=CCC1(Cl)CC1 + Cl                                            chlorination of a saturated carbon                  -30.4                         -29.4
C=CCC=CCC1CC1 + [H][H] -> C=CCC=CCCCC                                                     opening of the three-membered ring with hydrogen    -36.1                         -27.7
C=CCC=CCC1CC1 + O -> C=CCC(O)CCC1CC1                                                      addition of water to the C=C bond                   -10.8                         1.2
C=CCC=CCC1CC1 + [H][H] -> C=CCC=CCC(C)C                                                   opening of the three-membered ring with hydrogen    -38.1                         -29.9
C=CCC=CCC1CC1 + C -> C=C + CCC=CCC1CC1                                                    exchange of groups with methane                     5.0                           4.1
C=CCC=CCC1CC1 + BrBr -> C=CCC(Br)C(Br)CC1CC1                                              addition of bromine to the C=C bond                 -30.1                         -17.9
C=CCC=CCC1CC1 + C=CC=C -> C1=CCC(CC=CCC2CC2)CC1                                           Diels-Alder reaction with 1,3-butadiene             -40.1                         -25.0